Conformers (calculated, gas phase, atoms numbered as in the SMILES, hydrogens last, machine-learned potential, ±0.4 kJ/mol):

COC(=O)c1ccc(Br)cc1C(F)(F)F

conformer: shape, ΔE (kJ/mol)
1: C1-O2-C3-O4 -5°; O2-C3-C5-C6 137°; C10-C11-C12-F13 -99°, 0.0
2: C1-O2-C3-O4 0°; O2-C3-C5-C6 -38°; C10-C11-C12-F13 -103°, 2.5

COC(=O)c1ccc(C(C)C)cc1C(N)=O

1: C1-O2-C3-O4 -1°; O2-C3-C5-C6 -41°; C7-C8-C9-C10 113°; C12-C13-C14-N15 -147°; C13-C14-N15-H30 -12°; hydrogen bond N15-H···O4 1.83 Å, 0.0
2: C1-O2-C3-O4 -1°; O2-C3-C5-C6 -39°; C7-C8-C9-C10 68°; C12-C13-C14-N15 -145°; C13-C14-N15-H30 -177°; hydrogen bond N15-H···O4 1.84 Å, 0.6
3: C1-O2-C3-O4 9°; O2-C3-C5-C6 -137°; C7-C8-C9-C10 122°; C12-C13-C14-N15 49°; C13-C14-N15-H30 22°, 4.2
4: C1-O2-C3-O4 9°; O2-C3-C5-C6 -140°; C7-C8-C9-C10 62°; C12-C13-C14-N15 51°; C13-C14-N15-H30 21°, 4.5
5: C1-O2-C3-O4 2°; O2-C3-C5-C6 -101°; C7-C8-C9-C10 -62°; C12-C13-C14-N15 152°; C13-C14-N15-H30 -18°, 12.5

COC(=O)c1ccc(C)c(C(F)(F)F)c1

1: C1-O2-C3-O4 0°; O2-C3-C5-C6 179°; C8-C10-C11-F12 -64°, 0.0
2: C1-O2-C3-O4 0°; O2-C3-C5-C6 0°; C8-C10-C11-F12 -65°, 0.7

COC(=O)c1ccc(CO)cc1S(C)(=O)=O

1: C1-O2-C3-O4 4°; O2-C3-C5-C6 -58°; C7-C8-C9-O10 -40°; C8-C9-O10-H24 -63°; C11-C12-S13-C14 -103°, 0.0
2: C1-O2-C3-O4 3°; O2-C3-C5-C6 -53°; C7-C8-C9-O10 -3°; C8-C9-O10-H24 178°; C11-C12-S13-C14 -103°, 0.5
3: C1-O2-C3-O4 3°; O2-C3-C5-C6 -53°; C7-C8-C9-O10 157°; C8-C9-O10-H24 -64°; C11-C12-S13-C14 -103°, 1.0
4: C1-O2-C3-O4 3°; O2-C3-C5-C6 -55°; C7-C8-C9-O10 -146°; C8-C9-O10-H24 -168°; C11-C12-S13-C14 -102°, 3.3
5: C1-O2-C3-O4 -10°; O2-C3-C5-C6 125°; C7-C8-C9-O10 -155°; C8-C9-O10-H24 -168°; C11-C12-S13-C14 -95°, 5.8